# Computed enthalpies of isomers of C8H7F3O2S (gas phase, 298.15 K, from a machine-learned potential, ±1 kJ/mol)

isomer	ΔH relative to the lowest isomer listed (kJ/mol)
O/C(=C\c1cccs1)COC(F)(F)F	0.0
O/C(=C/c1cccs1)COC(F)(F)F	8.5